# Calculated enthalpies of homolysis (gas phase, 298.15 K, from a machine-learned potential, ±0.02 eV)

## C=CCCC(=S)OCCCl

| bond | radicals formed | enthalpy of homolysis (eV) |
| --- | --- | --- |
| C-O | C=CCCC([O])=S + [CH2]CCl | 2.760 |
| C-C | allyl radical ([CH2]C=C) + [CH2]C(=S)OCCCl | 2.824 |
| C-Cl | [CH2]COC(=S)CCC=C + chlorine atom ([Cl]) | 3.658 |
| C-H | C=C[CH]CC(=S)OCCCl + hydrogen atom ([H]) | 3.730 |
| C-C | [CH2]OC(=S)CCC=C + [CH2]Cl | 3.803 |
| C-H | C=CC[CH]C(=S)OCCCl + hydrogen atom ([H]) | 3.824 |
| C-C | [CH2]CC=C + S=[C]OCCCl | 3.947 |
| C-O | C=CCC[C]=S + [O]CCCl | 4.153 |
| C-H | C=CCCC(=S)O[CH]CCl + hydrogen atom ([H]) | 4.207 |
| C-H | C=CCCC(=S)OC[CH]Cl + hydrogen atom ([H]) | 4.249 |
| C-C | vinyl radical ([CH]=C) + [CH2]CC(=S)OCCCl | 4.402 |
| C-H | C=[C]CCC(=S)OCCCl + hydrogen atom ([H]) | 4.678 |
| C-H | [CH]=CCCC(=S)OCCCl + hydrogen atom ([H]) | 4.851 |

## C=CCCOC(=S)CC1CC1

| bond | radicals formed | enthalpy of homolysis (eV) |
| --- | --- | --- |
| C-O | [CH2]CC=C + [O]C(=S)CC1CC1 | 2.846 |
| C-C | allyl radical ([CH2]C=C) + [CH2]OC(=S)CC1CC1 | 3.269 |
| C-H | C=CCCOC(=S)[CH]C1CC1 + hydrogen atom ([H]) | 3.666 |
| C-H | C=C[CH]COC(=S)CC1CC1 + hydrogen atom ([H]) | 3.761 |
| C-C | C=CCCO[C]=S + [CH2]C1CC1 | 3.773 |
| C-C | [CH2]C(=S)OCCC=C + [CH]1CC1 | 3.837 |
| C-O | C=CCC[O] + S=[C]CC1CC1 | 4.177 |
| C-H | C=CC[CH]OC(=S)CC1CC1 + hydrogen atom ([H]) | 4.250 |
| C-C | vinyl radical ([CH]=C) + [CH2]COC(=S)CC1CC1 | 4.391 |
| C-H | C=CCCOC(=S)C[C]1CC1 + hydrogen atom ([H]) | 4.651 |
| C-H | C=[C]CCOC(=S)CC1CC1 + hydrogen atom ([H]) | 4.690 |
| C-H | C=CCCOC(=S)CC1[CH]C1 + hydrogen atom ([H]) | 4.728 |
| C-H | [CH]=CCCOC(=S)CC1CC1 + hydrogen atom ([H]) | 4.825 |

## C=CCCOC(=S)CCCO

| bond | radicals formed | enthalpy of homolysis (eV) |
| --- | --- | --- |
| C-O | [CH2]CC=C + [O]C(=S)CCCO | 2.854 |
| C-C | allyl radical ([CH2]C=C) + [CH2]OC(=S)CCCO | 3.267 |
| C-C | [CH2]C(=S)OCCC=C + [CH2]CO | 3.520 |
| C-H | C=C[CH]COC(=S)CCCO + hydrogen atom ([H]) | 3.761 |
| C-C | [CH2]CC(=S)OCCC=C + [CH2]O | 3.859 |
| C-H | C=CCCOC(=S)[CH]CCO + hydrogen atom ([H]) | 3.878 |
| C-C | C=CCCO[C]=S + [CH2]CCO | 3.969 |
| C-H | C=CCCOC(=S)CC[CH]O + hydrogen atom ([H]) | 4.136 |
| C-O | [CH2]CCC(=S)OCCC=C + hydroxyl radical ([OH]) | 4.169 |
| C-O | C=CCC[O] + OCCC[C]=S | 4.224 |
| C-H | C=CC[CH]OC(=S)CCCO + hydrogen atom ([H]) | 4.263 |
| C-H | C=CCCOC(=S)C[CH]CO + hydrogen atom ([H]) | 4.309 |
| C-C | vinyl radical ([CH]=C) + [CH2]COC(=S)CCCO | 4.388 |
| O-H | C=CCCOC(=S)CCC[O] + hydrogen atom ([H]) | 4.582 |
| C-H | C=[C]CCOC(=S)CCCO + hydrogen atom ([H]) | 4.710 |
| C-H | [CH]=CCCOC(=S)CCCO + hydrogen atom ([H]) | 4.822 |